Geometry (calculated, gas phase, Å, at the energy minimum)

**COC(=O)[C@H]1COC(=O)[C@H]1[SiH3], C6H10O4Si**

21
COC(=O)[C@H]1COC(=O)[C@H]1[SiH3]
O -0.071 -1.465 -0.782
C -0.515 -0.961 0.220
O 1.449 1.970 1.164
H -0.332 0.090 -2.941
H -1.053 1.975 -0.775
O 1.003 3.627 -0.272
H -1.080 0.779 1.299
C 0.807 2.505 0.088
H -1.988 -3.122 -0.085
H 0.883 2.153 -2.906
C -0.284 0.469 0.623
H 1.907 0.198 -1.968
H 1.007 0.406 2.406
C -1.431 -3.014 0.841
H 1.820 -0.037 0.882
Si 0.628 0.896 -2.177
C 1.067 0.606 1.341
H -0.474 -3.519 0.744
H -1.993 -3.407 1.679
C -0.120 1.473 -0.517
O -1.229 -1.623 1.134

Rotational constants (GHz): 1.761, 0.649, 0.520

**COC(=O)[C@H]1COC(=O)[C@@H]1[SiH3], C6H10O4Si**

21
COC(=O)[C@H]1COC(=O)[C@@H]1[SiH3]
C -0.134 0.538 -1.792
C -0.202 0.344 -0.268
O -1.415 0.141 -2.284
Si -2.287 -0.752 1.413
O -3.090 -1.191 -1.630
C -1.211 -0.789 -0.131
O 1.918 1.124 0.349
H -0.559 1.267 0.191
H -0.684 -1.747 -0.164
H 3.224 0.491 1.835
H 0.038 1.568 -2.087
H 3.779 0.217 0.175
H 3.725 1.879 0.827
H -3.168 0.429 1.333
C 1.157 0.022 0.299
C -2.036 -0.678 -1.393
H -3.076 -1.986 1.531
H 0.628 -0.104 -2.238
H -1.392 -0.607 2.578
C 3.252 0.905 0.831
O 1.534 -1.072 0.626

Rotational constants (GHz): 1.609, 0.625, 0.498

**ClC[C@H]1C[C@H]2CCC[C@@H]1C2, C9H15Cl**

25
ClC[C@H]1C[C@H]2CCC[C@@H]1C2
C -0.394 0.521 1.476
C 1.116 0.770 1.450
H 1.604 0.228 2.262
H 0.698 -1.916 -1.226
H -1.617 -1.289 1.557
H 1.212 0.280 -1.989
C 0.888 0.804 -1.088
H 0.079 -1.608 1.247
H 2.741 0.735 0.023
H -1.149 0.946 -1.768
H 1.063 1.868 -1.268
H 1.295 1.835 1.624
C -0.386 -1.936 -1.283
C 1.725 0.349 0.112
C -0.739 -0.917 1.031
C -1.044 1.374 0.383
H -2.132 1.371 0.480
H -2.105 -0.893 -0.647
Cl -0.798 -1.827 -3.024
C -1.026 -0.818 -0.493
C -0.618 0.617 -0.875
H -0.788 0.741 2.468
H -0.740 -2.907 -0.947
H 1.818 -0.739 0.100
H -0.702 2.410 0.396

Rotational constants (GHz): 2.177, 0.766, 0.719

**OC/C=C\C=N\C1CCC1, C8H13NO**

23
OC/C=C\C=N\C1CCC1
C 0.343 1.524 -2.740
C -0.057 -1.863 1.242
H -1.016 -1.998 3.209
H 0.653 0.426 2.330
C 1.565 0.746 -2.325
C -1.182 0.701 -0.937
O 2.123 1.204 -1.110
H 1.456 0.968 -0.446
H -2.246 0.490 -0.782
H -0.989 0.515 3.010
H 0.431 2.158 -3.613
H -1.866 -0.656 0.985
C -0.779 -0.518 1.008
H -1.663 2.074 -2.532
N -0.315 0.272 -0.102
H -0.529 -2.763 0.857
C -0.306 -0.084 2.411
C -0.848 1.493 -2.120
C -0.119 -1.577 2.759
H 0.964 -1.795 0.869
H 2.338 0.849 -3.083
H 0.743 -1.851 3.360
H 1.302 -0.316 -2.252

Rotational constants (GHz): 2.621, 0.711, 0.628

**CC(C)n1nnc(N(C)C)n1, C6H13N5**

24
CC(C)n1nnc(N(C)C)n1
N 1.841 -0.620 0.563
N 1.792 1.364 -0.784
C -1.471 -1.776 0.676
H -1.996 -0.565 2.387
N -0.131 0.061 -0.243
C 3.074 1.758 -0.228
H -1.336 -2.885 -1.174
H 1.479 3.137 -1.808
C -2.431 -0.881 1.441
C 1.177 0.310 -0.165
H 0.063 2.078 -1.702
H 3.561 2.432 -0.928
H -1.182 -2.629 1.287
H -3.352 -1.424 1.645
H -2.270 -1.386 -1.283
H 3.693 0.879 -0.085
N -0.213 -1.072 0.453
C -2.042 -2.242 -0.651
H 2.963 2.267 0.736
H -2.669 0.004 0.853
H -2.960 -2.801 -0.477
C 0.922 2.462 -1.161
N 0.927 -1.491 0.940
H 0.564 3.020 -0.289

Rotational constants (GHz): 2.405, 0.662, 0.591